# Computed electron affinities of radicals (isolated molecules, 298.15 K, from a machine-learned potential, ±0.5 kcal/mol)

radical: anion; electron affinity (kcal/mol)
NCc1ccc([S])[nH]1: NCc1ccc([S-])[nH]1; 43.8
NCC1=CC=C(S)[N]1: NCc1ccc(S)[n-]1; 52.1